Conformers of COc1ccc([C@H]2CC[C@@H](CCO)CC2)cc1 (calculated, isolated molecules, atoms numbered as in the SMILES, hydrogens last, from a machine-learned potential, ±0.1 kcal/mol)

| conformer | shape | ΔE (kcal/mol) |
| --- | --- | --- |
| 1 | C1-O2-C3-C4 -1°; C5-C6-C7-C8 117°; C9-C10-C11-C12 -175°; C10-C11-C12-O13 55°; C11-C12-O13-H33 61°; C6 on C7 equatorial; C11 on C10 axial | 0.00 |
| 2 | C1-O2-C3-C4 -179°; C5-C6-C7-C8 -63°; C9-C10-C11-C12 -173°; C10-C11-C12-O13 176°; C11-C12-O13-H33 -59°; C6 on C7 equatorial; C11 on C10 axial | 0.19 |
| 3 | C1-O2-C3-C4 -180°; C5-C6-C7-C8 -57°; C9-C10-C11-C12 77°; C10-C11-C12-O13 -178°; C11-C12-O13-H33 -177°; C6 on C7 equatorial; C11 on C10 axial | 3.76 |
| 4 | C1-O2-C3-C4 0°; C5-C6-C7-C8 -62°; C9-C10-C11-C12 67°; C10-C11-C12-O13 178°; C11-C12-O13-H33 58°; C6 on C7 equatorial; C11 on C10 axial | 3.81 |
| 5 | C1-O2-C3-C4 -1°; C5-C6-C7-C8 112°; C9-C10-C11-C12 -179°; C10-C11-C12-O13 59°; C11-C12-O13-H33 180° | 4.09 |